## Electron affinities of radicals, calculated (isolated molecules, 298.15 K, machine-learned potential, ±0.5 kcal/mol)

radical: anion; electron affinity (kcal/mol)
[CH2]S(=O)(=O)CCCCCCl: [CH2-]S(=O)(=O)CCCCCCl; 54.9
CS(=O)(=O)[CH]CCCCCl: CS(=O)(=O)[CH-]CCCCCl; 49.8
[NH]CC(=N)Cl: N=C(Cl)C[NH-]; 37.2
CN(C)CC=CC(=O)[CH]S(C)(=O)=O: CN(C)CC=CC(=O)[CH-]S(C)(=O)=O; 75.4
[CH2]S(=O)(=O)CC(=O)C=CCN(C)C: [CH2-]S(=O)(=O)CC(=O)C=CCN(C)C; 58.4